## Isomers, calculated (isolated molecules, 298.15 K)

### C12H13F2N3O7 (±0.015 eV)

isomer: relative enthalpy (eV)
O=C(O[C@@H]1CCO[C@](CO)([N+](=O)[O-])[C@H](C(F)F)O1)c1cccnn1: 0.377
O=C(O[C@@H]1CCO[C@](CO)([N+](=O)[O-])[C@@H](C(F)F)O1)c1cccnn1: 0.200
O=C(O[C@@H]1CCO[C@@](CO)([N+](=O)[O-])[C@H](C(F)F)O1)c1cccnn1: 0.063
O=C(O[C@@H]1CCO[C@@](CO)([N+](=O)[O-])[C@@H](C(F)F)O1)c1cccnn1: 0.000

### C7H8N2OS (±0.009 eV)

O/N=C(/S)Cc1ccncc1: 0.152
O/N=C(\S)Cc1ccncc1: 0.000

### C14H23FN4O2S (±0.014 eV)

CN(C)[C@@]12COCC[C@@]1(CO)[C@@H](CC[C@@H](F)c1nnns1)C2: 1.371
CN(C)[C@@]12COCC[C@@]1(CO)[C@H](CC[C@H](F)c1nnns1)C2: 1.285
CN(C)[C@@]12COCC[C@@]1(CO)[C@H](CC[C@@H](F)c1nnns1)C2: 1.266
CN(C)[C@@]12COCC[C@]1(CO)[C@@H](CC[C@@H](F)c1nnns1)C2: 0.000

### C13H23NO2S2 (±0.012 eV)

O=S(=O)([C@H]1C[C@H]2CCCC[C@H]2C1)[C@@H]1NCCCS1: 0.167
O=S(=O)([C@@H]1C[C@H]2CCCC[C@H]2C1)[C@@H]1NCCCS1: 0.143
O=S(=O)(C1C[C@@H]2CCCC[C@H]2C1)[C@@H]1NCCCS1: 0.011
O=S(=O)(C1C[C@@H]2CCCC[C@H]2C1)[C@H]1NCCCS1: 0.000

### C12H19FN2O (±0.03 eV)

O/N=C/[C@@H]1C[C@H](F)[C@@H]2CC[C@H]3NCCC[C@]132: 1.942
CC1(C)Cc2c(ncn2CCO)C[C@@]1(C)F: 0.000

### C4H11ClN2OSi (±0.018 eV)

N[C@@H](CCl)C(=O)NC[SiH3]: 1.504
C[Si](C)(C)NC(=O)NCl: 0.000

### C15H22 (±0.011 eV)

CC(C)(C)[C@@H]1CCC[C@@H]1c1ccccc1: 0.151
CC(C)(C)[C@@H]1CCC[C@H]1c1ccccc1: 0.000

### C10H8Cl2O2 (±0.01 eV)

O=C(/C=C\c1ccc(Cl)cc1)OCCl: 0.185
O=C(/C=C/c1ccc(Cl)cc1)OCCl: 0.000